# Computed bond strengths (gas phase, 298.15 K, ±0.5 kcal/mol)

## c1occ2c1CCCN2

{"bond": "C-H", "radicals_formed": "[c]1occ2c1NCCC2 + [H]", "bond_dissociation_enthalpy_kcal_per_mol": 120.3}
{"bond": "C-H", "radicals_formed": "[c]1occ2c1CCCN2 + [H]", "bond_dissociation_enthalpy_kcal_per_mol": 119.0}
{"bond": "C-H", "radicals_formed": "[CH]1CNc2cocc2C1 + [H]", "bond_dissociation_enthalpy_kcal_per_mol": 100.3}
{"bond": "C-H", "radicals_formed": "[CH]1CCc2cocc2N1 + [H]", "bond_dissociation_enthalpy_kcal_per_mol": 90.7}
{"bond": "C-H", "radicals_formed": "[CH]1CCNc2cocc21 + [H]", "bond_dissociation_enthalpy_kcal_per_mol": 87.2}
{"bond": "N-H", "radicals_formed": "c1occ2c1CCC[N]2 + [H]", "bond_dissociation_enthalpy_kcal_per_mol": 83.1}

## c1occ2c1CCCO2

{"bond": "C-H", "radicals_formed": "[c]1occ2c1OCCC2 + [H]", "bond_dissociation_enthalpy_kcal_per_mol": 121.1}
{"bond": "C-H", "radicals_formed": "[c]1occ2c1CCCO2 + [H]", "bond_dissociation_enthalpy_kcal_per_mol": 118.9}
{"bond": "C-H", "radicals_formed": "[CH]1COc2cocc2C1 + [H]", "bond_dissociation_enthalpy_kcal_per_mol": 100.3}
{"bond": "C-H", "radicals_formed": "[CH]1CCc2cocc2O1 + [H]", "bond_dissociation_enthalpy_kcal_per_mol": 95.7}
{"bond": "C-H", "radicals_formed": "[CH]1CCOc2cocc21 + [H]", "bond_dissociation_enthalpy_kcal_per_mol": 87.9}

## c1occ2c1CCN2

{"bond": "C-H", "radicals_formed": "[c]1occ2c1NCC2 + [H]", "bond_dissociation_enthalpy_kcal_per_mol": 120.5}
{"bond": "C-H", "radicals_formed": "[c]1occ2c1CCN2 + [H]", "bond_dissociation_enthalpy_kcal_per_mol": 119.1}
{"bond": "C-H", "radicals_formed": "[CH]1Cc2cocc2N1 + [H]", "bond_dissociation_enthalpy_kcal_per_mol": 91.5}
{"bond": "C-H", "radicals_formed": "[CH]1CNc2cocc21 + [H]", "bond_dissociation_enthalpy_kcal_per_mol": 87.5}
{"bond": "N-H", "radicals_formed": "c1occ2c1CC[N]2 + [H]", "bond_dissociation_enthalpy_kcal_per_mol": 82.1}

## c1occ2c1CCNC2

{"bond": "C-H", "radicals_formed": "[c]1occ2c1CCNC2 + [H]", "bond_dissociation_enthalpy_kcal_per_mol": 119.3}
{"bond": "C-H", "radicals_formed": "[c]1occ2c1CNCC2 + [H]", "bond_dissociation_enthalpy_kcal_per_mol": 119.3}
{"bond": "N-H", "radicals_formed": "c1occ2c1CC[N]C2 + [H]", "bond_dissociation_enthalpy_kcal_per_mol": 95.4}
{"bond": "C-H", "radicals_formed": "[CH]1Cc2cocc2CN1 + [H]", "bond_dissociation_enthalpy_kcal_per_mol": 92.9}
{"bond": "C-H", "radicals_formed": "[CH]1CNCc2cocc21 + [H]", "bond_dissociation_enthalpy_kcal_per_mol": 87.8}
{"bond": "C-H", "radicals_formed": "[CH]1NCCc2cocc21 + [H]", "bond_dissociation_enthalpy_kcal_per_mol": 81.2}